Calculated positions (Å), a relaxed molecule. Atoms in the order of the SMILES, hydrogens last

O=CN(CCCO)C[C@H]1CO1

Bonds of each atom but hydrogen, with their lengths:
O1: C2 1.221
C2: O1 1.221, N3 1.348, H12 1.099
N3: C2 1.348, C4 1.461, C8 1.448
C4: N3 1.461, C5 1.523, H13 1.089, H14 1.088
C5: C4 1.523, C6 1.522, H15 1.091, H16 1.094
C6: C5 1.522, O7 1.411, H17 1.095, H18 1.089
O7: C6 1.411, H19 0.966
C8: N3 1.448, C9 1.502, H20 1.092, H21 1.091
C9: C8 1.502, C10 1.460, O11 1.429, H22 1.085
C10: C9 1.460, O11 1.430, H23 1.083, H24 1.081
O11: C9 1.429, C10 1.430

24
O=CN(CCCO)C[C@H]1CO1
O -0.190 2.350 -1.559
C 0.444 1.311 -1.467
N 0.124 0.270 -0.672
C -1.067 0.330 0.172
C -0.774 0.837 1.578
C -0.232 2.259 1.603
O -1.115 3.181 1.001
C 0.989 -0.888 -0.582
C 0.354 -2.133 -1.133
C 0.737 -3.449 -0.629
O -0.502 -2.850 -0.241
H 1.357 1.137 -2.054
H -1.496 -0.670 0.213
H -1.776 0.992 -0.321
H -1.706 0.802 2.144
H -0.066 0.171 2.079
H 0.750 2.296 1.120
H -0.096 2.575 2.636
H -0.988 3.105 0.046
H 1.262 -1.068 0.460
H 1.903 -0.673 -1.137
H -0.030 -2.057 -2.145
H 1.474 -3.518 0.161
H 0.646 -4.312 -1.273